Reaction thermochemistry, calculated (gas phase, 298.15 K, from a machine-learned potential, ±2 kJ/mol):

reaction	type	heat of reaction (kJ/mol)	Gibbs energy of reaction (kJ/mol)
O=S(=O)(CCCl)NCBr + hydrogen chloride (Cl) = CCS(=O)(=O)NCBr + chlorine (ClCl)	reverse of the chlorination of a saturated carbon	107.3	104.9
CCS(=O)(=O)NC(Cl)Br + hydrogen chloride (Cl) = CCS(=O)(=O)NCBr + chlorine (ClCl)	reverse of the chlorination of a saturated carbon	99.8	97.3
CC(CCl)Nc1nnsn1 + hydrogen chloride (Cl) = CC(C)Nc1nnsn1 + chlorine (ClCl)	reverse of the chlorination of a saturated carbon	119.6	115.8
ethane (CC) + CCNc1nnsn1 = CC(C)Nc1nnsn1 + methane (C)	reverse of the exchange of groups with methane	-24.2	-19.9
O=C(OCF)C(O)(S)Cl + hydrogen chloride (Cl) = O=C(OCF)C(O)S + chlorine (ClCl)	reverse of the chlorination of a saturated carbon	112.4	108.2
O=C(O)C(O)S + OCF = O=C(OCF)C(O)S + water (O)	reverse of the hydrolysis of the C(=O)-O bond	1.9	6.6
CC(O)C=[N+]=[N-] = CC(=O)C=[N+]=[N-] + hydrogen ([H][H])	reverse of the hydrogenation of the C=O bond	26.8	-8.8
[N-]=[N+]=CC(=O)CCl + hydrogen chloride (Cl) = CC(=O)C=[N+]=[N-] + chlorine (ClCl)	reverse of the chlorination of a saturated carbon	111.4	109.5
NC(CO)C(F)(F)F + hydrogen bromide (Br) = OCC(Br)C(F)(F)F + ammonia (N)	reverse of the exchange of bromine for amino	5.9	2.9
OC(Cl)C(Br)C(F)(F)F + hydrogen chloride (Cl) = OCC(Br)C(F)(F)F + chlorine (ClCl)	reverse of the chlorination of a saturated carbon	113.5	110.8
CC(C)CSCS = SCSCC1CC1 + hydrogen ([H][H])	reverse of the opening of the three-membered ring with hydrogen	155.8	123.2
SCSC(Cl)C1CC1 + hydrogen chloride (Cl) = SCSCC1CC1 + chlorine (ClCl)	reverse of the chlorination of a saturated carbon	119.9	119.6